## Vibrations of C#C[C@@]12CCCC[C@@H]1[C@H](C(N)=O)[C@H](OC(F)(F)F)N2, C12H15F3N2O2 (computed, gas phase, harmonic)

Harmonic vibrations (cm^-1): 29, 41, 48, 69, 93, 117, 136, 142, 161, 187, 198, 278, 303, 305, 328, 353, 399, 419, 426, 444, 476, 494, 504, 513, 541, 549, 584, 602, 622, 632, 652, 654, 658, 688, 723, 774, 792, 843, 852, 881, 900, 915, 956, 971, 992, 998, 1038, 1067, 1085, 1092, 1103, 1116, 1143, 1164, 1165, 1181, 1196, 1228, 1262, 1281, 1292, 1305, 1310, 1322, 1335, 1351, 1365, 1374, 1386, 1393, 1405, 1413, 1433, 1464, 1489, 1492, 1499, 1511, 1641, 1761, 2156, 3019, 3034, 3035, 3042, 3059, 3079, 3083, 3083, 3093, 3099, 3118, 3458, 3590, 3592, 3720
Zero-point energy: 7.325 eV
Entropy at 298.15 K (vibrations below 60 cm^-1 counted as 60): 557.3 J/(mol K)
Rotational constants (GHz): 0.489, 0.305, 0.270